**Electron affinities of radicals (calculated, isolated molecules, 298.15 K, machine-learned potential, ±0.6 kcal/mol)**

radical: anion, electron affinity (kcal/mol)
- [NH]c1ccc2ccc(Cc3ccccc3)nc2c1: [NH-]c1ccc2ccc(Cc3ccccc3)nc2c1, 49.4
- Nc1ccc2ccc(C[O])nc2c1: Nc1ccc2ccc(C[O-])nc2c1, 50.5
- [NH]c1ccc2ccc(CO)nc2c1: [NH-]c1ccc2ccc(CO)nc2c1, 53.2
- [NH]c1ccc2ccc(Cc3ccccc3)cc2n1: [NH-]c1ccc2ccc(Cc3ccccc3)cc2n1, 55.2
- [NH]c1ccc2ccc(Cl)cc2n1: [NH-]c1ccc2ccc(Cl)cc2n1, 59.9